Electron affinities of radicals (computed, gas phase, 298.15 K, from a machine-learned potential, ±0.02 eV)

radical,anion,electron affinity (eV)
Cn1cccc1CC[O],Cn1cccc1CC[O-],2.240